**Conformers of CC(=O)/C=C/C=N/c1ccccc1, computed (isolated molecules, atoms numbered as in the SMILES, hydrogens last, machine-learned potential, ±0.1 kcal/mol)**

| conformer | shape | energy above the lowest (kcal/mol) |
| --- | --- | --- |
| 1 | C1-C2-C4-C5 1°; C4-C5-C6-N7 180°; C6-N7-C8-C9 -40° | 0.00 |
| 2 | C1-C2-C4-C5 176°; C4-C5-C6-N7 178°; C6-N7-C8-C9 95° | 2.63 |
| 3 | C1-C2-C4-C5 -179°; C4-C5-C6-N7 -2°; C6-N7-C8-C9 140° | 2.75 |
| 4 | C1-C2-C4-C5 0°; C4-C5-C6-N7 -1°; C6-N7-C8-C9 93° | 4.70 |